Proton affinities of CC(N)(C#N)OC(F)(F)F (computed, gas phase, 298.15 K, from a machine-learned potential, ±2 kJ/mol):

| ion formed | atom | proton affinity (kJ/mol) |
| --- | --- | --- |
| CC([NH3+])(C#N)OC(F)(F)F | N | 808 |
| CC(N)(C#[NH+])OC(F)(F)F | N | 772 |